## Enthalpies of isomers, computed (gas phase, 298.15 K)

### C9H6F3NO3 (±0.011 eV)

isomer	ΔH relative to the lowest isomer listed (eV)
O=C/C(=N\O)c1cccc(OC(F)(F)F)c1	0.118
O=C/C(=N/O)c1cccc(OC(F)(F)F)c1	0.000

### C13H18O (±0.01 eV)

isomer	ΔH relative to the lowest isomer listed (eV)
c1coc([C@@H]2CC[C@H](C3CC3)CC2)c1	0.054
c1coc([C@@H]2CC[C@@H](C3CC3)CC2)c1	0.000

### C12H10FNO2S (±0.03 eV)

isomer	ΔH relative to the lowest isomer listed (eV)
CS(=O)(=O)/C=C/c1ccc(F)c2cnccc12	0.296
CS(=O)(=O)c1ncccc1-c1ccc(F)cc1	0.000